Bond dissociation enthalpies (computed, isolated molecules, 298.15 K, machine-learned potential, ±0.5 kcal/mol):

**C=CCC(=O)N(C)CC(C)C**

bond: radicals formed | bond dissociation enthalpy (kcal/mol)
C-C: vinyl radical ([CH]=C) + [CH2]C(=O)N(C)CC(C)C | 96.7
C-C: allyl radical ([CH2]C=C) + CC(C)CN(C)[C]=O | 70.0
C-N: C=CC[C]=O + C[N]CC(C)C | 90.2
C-N: C=CCC(=O)[N]CC(C)C + methyl radical ([CH3]) | 88.7
C-N: C=CCC(=O)[N]C + [CH2]C(C)C | 90.8
C-C: [CH2]N(C)C(=O)CC=C + isopropyl radical (C[CH]C) | 80.4
C-C: C=CCC(=O)N(C)C[CH]C + methyl radical ([CH3]) | 88.5
C-H: [CH]=CCC(=O)N(C)CC(C)C + hydrogen atom ([H]) | 111.1
C-H: C=[C]CC(=O)N(C)CC(C)C + hydrogen atom ([H]) | 107.6
C-H: C=C[CH]C(=O)N(C)CC(C)C + hydrogen atom ([H]) | 82.2
C-H: [CH2]N(CC(C)C)C(=O)CC=C + hydrogen atom ([H]) | 91.7
C-H: C=CCC(=O)N(C)[CH]C(C)C + hydrogen atom ([H]) | 94.0
C-H: C=CCC(=O)N(C)C[C](C)C + hydrogen atom ([H]) | 96.7
C-H: [CH2]C(C)CN(C)C(=O)CC=C + hydrogen atom ([H]) | 101.9

**O=C=CC=Cc1cccs1**

C-C: [CH]=C=O + [CH]=Cc1cccs1 | 108.2
C-C: [CH]=CC=C=O + [c]1cccs1 | 124.0
C-H: O=C=[C]C=Cc1cccs1 + hydrogen atom ([H]) | 90.5
C-H: O=C=C[C]=Cc1cccs1 + hydrogen atom ([H]) | 107.6
C-H: O=C=CC=[C]c1cccs1 + hydrogen atom ([H]) | 104.0
C-H: O=C=CC=Cc1[c]ccs1 + hydrogen atom ([H]) | 115.0
C-H: O=C=CC=Cc1c[c]cs1 + hydrogen atom ([H]) | 115.4
C-H: O=C=CC=Cc1cc[c]s1 + hydrogen atom ([H]) | 117.6